# Computed electron affinities of radicals (gas phase, 298.15 K, ±0.02 eV)

radical,anion,electron affinity (eV)
CC[N]C(=O)CC,CC[N-]C(=O)CC,2.590
C[CH]C(=O)NCC,C[CH-]C(=O)NCC,1.280
CC[N]C(=O)CC(=O)OC,CC[N-]C(=O)CC(=O)OC,2.921
CCNC(=O)[CH]C(=O)OC,CCNC(=O)[CH-]C(=O)OC,2.634
CC[N]C(=O)CC(C)(C)C,CC[N-]C(=O)CC(C)(C)C,2.727
CCNC(=O)[CH]C(C)(C)C,CCNC(=O)[CH-]C(C)(C)C,1.493
CC[N]C(=O)CC(C)=O,CC[N-]C(=O)CC(C)=O,3.039
CCNC(=O)[CH]C(C)=O,CCNC(=O)[CH-]C(C)=O,2.750
[CH2]C(=O)CC(=O)NCC,[CH2-]C(=O)CC(=O)NCC,2.494